**Torsional profiles of CC(C)(C)[C@@H]1CC[C@@H](C=O)C1=O (computed, isolated molecules, the rest relaxed at each angle, atoms numbered as in the SMILES, hydrogens last, ±0.1 kcal/mol)**

{"c7_c8_c9_o10_angle_degrees": 0, "torsional_energy_kcal_per_mol": 0.0}
{"c7_c8_c9_o10_angle_degrees": 15, "torsional_energy_kcal_per_mol": 0.4}
{"c7_c8_c9_o10_angle_degrees": 30, "torsional_energy_kcal_per_mol": 1.0}
{"c7_c8_c9_o10_angle_degrees": 45, "torsional_energy_kcal_per_mol": 1.8}
{"c7_c8_c9_o10_angle_degrees": 60, "torsional_energy_kcal_per_mol": 2.3}
{"c7_c8_c9_o10_angle_degrees": 75, "torsional_energy_kcal_per_mol": 2.8}
{"c7_c8_c9_o10_angle_degrees": 90, "torsional_energy_kcal_per_mol": 3.1}
{"c7_c8_c9_o10_angle_degrees": 105, "torsional_energy_kcal_per_mol": 3.4}
{"c7_c8_c9_o10_angle_degrees": 120, "torsional_energy_kcal_per_mol": 3.8}
{"c7_c8_c9_o10_angle_degrees": 135, "torsional_energy_kcal_per_mol": 4.3}
{"c7_c8_c9_o10_angle_degrees": 150, "torsional_energy_kcal_per_mol": 4.6}
{"c7_c8_c9_o10_angle_degrees": 165, "torsional_energy_kcal_per_mol": 4.6}
{"c7_c8_c9_o10_angle_degrees": 180, "torsional_energy_kcal_per_mol": 3.8}
{"c7_c8_c9_o10_angle_degrees": 195, "torsional_energy_kcal_per_mol": 2.9}
{"c7_c8_c9_o10_angle_degrees": 210, "torsional_energy_kcal_per_mol": 2.2}
{"c7_c8_c9_o10_angle_degrees": 225, "torsional_energy_kcal_per_mol": 1.7}
{"c7_c8_c9_o10_angle_degrees": 240, "torsional_energy_kcal_per_mol": 1.5}
{"c7_c8_c9_o10_angle_degrees": 255, "torsional_energy_kcal_per_mol": 1.5}
{"c7_c8_c9_o10_angle_degrees": 270, "torsional_energy_kcal_per_mol": 1.7}
{"c7_c8_c9_o10_angle_degrees": 285, "torsional_energy_kcal_per_mol": 1.9}
{"c7_c8_c9_o10_angle_degrees": 300, "torsional_energy_kcal_per_mol": 1.9}
{"c7_c8_c9_o10_angle_degrees": 315, "torsional_energy_kcal_per_mol": 1.4}
{"c7_c8_c9_o10_angle_degrees": 330, "torsional_energy_kcal_per_mol": 0.6}
{"c7_c8_c9_o10_angle_degrees": 345, "torsional_energy_kcal_per_mol": 0.1}